# Enthalpies of isomers, computed (isolated molecules, 298.15 K, ±0.9 kJ/mol)

## C13H21NO

isomer: ΔH relative to the lowest isomer listed (kJ/mol)
C#C[C@H]1COC[C@H]2[C@H]1CCCCC[C@@H]2N: 6.1
C#C[C@H]1COC[C@@H]2[C@H]1CCCCC[C@@H]2N: 4.9
C#C[C@H]1COC[C@H]2[C@H]1CCCCC[C@H]2N: 0.0
C#C[C@H]1COC[C@@H]2[C@H]1CCCCC[C@H]2N: 3.2

## C6H10S

C=C[C@H]1C[C@@H]1SC: 2.8
C=C[C@H]1C[C@H]1SC: 0.0

## C7H9BrO2

C=C(C)COC(=O)/C=C\Br: 12.3
C=C(C)COC(=O)/C=C/Br: 0.0

## C5H6F3NO3

CO/C=N\C(=O)COC(F)(F)F: 23.8
CO/C=N/C(=O)COC(F)(F)F: 0.0

## C13H18F3N3O4S

CCO[C@H]1SC[C@H]([C@H](Oc2nnc[nH]2)C(F)(F)F)C[C@H]1C(=O)OC: 0.0
CCO[C@H]1SC[C@H]([C@H](Oc2nnc[nH]2)C(F)(F)F)C[C@@H]1C(=O)OC: 17.5
CCO[C@H]1SC[C@@H]([C@H](Oc2nnc[nH]2)C(F)(F)F)C[C@H]1C(=O)OC: 7.2
CCO[C@H]1SC[C@H]([C@@H](Oc2nnc[nH]2)C(F)(F)F)C[C@H]1C(=O)OC: 17.6

## C7H13O3P

CO[C@H](O)/C=C\C(=O)P(C)C: 1.3
CO[C@H](O)/C=C/C(=O)P(C)C: 0.0